## Electron affinities of radicals (computed, gas phase, 298.15 K, machine-learned potential, ±0.6 kcal/mol)

radical: anion | electron affinity (kcal/mol)
N#C[CH]c1ccc(-c2ccc(F)cc2)cc1: N#C[CH-]c1ccc(-c2ccc(F)cc2)cc1 | 51.0